Computed reaction energies (gas phase, 298.15 K, machine-learned potential, ±0.7 kcal/mol)

reaction	type	reaction enthalpy (kcal/mol)
O=[N+]([O-])c1cnc(-c2ccccc2)nc1 + 3 hydrogen, [H][H] ⇌ Nc1cnc(-c2ccccc2)nc1 + 2 water, O	reduction of the nitro group with hydrogen	-112.1
O=[N+]([O-])c1cnc(-c2ccccc2)nc1 + nitric acid, O[N+](=O)[O-] ⇌ O=[N+]([O-])c1cnc(-c2cccc([N+](=O)[O-])c2)nc1 + water, O	nitration of the aromatic ring with nitric acid	-29.4
O=[N+]([O-])c1cnc(C2CC2)nc1 + nitric acid, O[N+](=O)[O-] ⇌ O=[N+]([O-])c1cnc(C2CC2)nc1[N+](=O)[O-] + water, O	nitration of the aromatic ring with nitric acid	-19.1
O=[N+]([O-])c1cnc(C2CC2)nc1 + hydrogen, [H][H] ⇌ CCCc1ncc([N+](=O)[O-])cn1	opening of the three-membered ring with hydrogen	-33.6
O=[N+]([O-])c1cnc(S)nc1 + 3 hydrogen, [H][H] ⇌ Nc1cnc(S)nc1 + 2 water, O	reduction of the nitro group with hydrogen	-111.9
O=[N+]([O-])c1cnc(S)nc1 + nitric acid, O[N+](=O)[O-] ⇌ O=[N+]([O-])c1cnc(S)nc1[N+](=O)[O-] + water, O	nitration of the aromatic ring with nitric acid	-17.8
O=[N+]([O-])c1cncnc1 + chlorine, ClCl ⇌ O=[N+]([O-])c1cnc(Cl)nc1 + hydrogen chloride, Cl	chlorination of the aromatic ring	-28.7
O=[N+]([O-])c1cncnc1 + chlorine, ClCl ⇌ O=[N+]([O-])c1cncnc1Cl + hydrogen chloride, Cl	chlorination of the aromatic ring	-24.5
O=[N+]([O-])c1ncc(-c2ccccc2)cn1 + 3 hydrogen, [H][H] ⇌ Nc1ncc(-c2ccccc2)cn1 + 2 water, O	reduction of the nitro group with hydrogen	-126.2
O=[N+]([O-])c1ncc(-c2ccccc2)cn1 + nitric acid, O[N+](=O)[O-] ⇌ O=[N+]([O-])c1ncc(-c2ccccc2[N+](=O)[O-])cn1 + water, O	nitration of the aromatic ring with nitric acid	-24.9
O=[N+]([O-])c1ncc(Br)cn1 + 3 hydrogen, [H][H] ⇌ Nc1ncc(Br)cn1 + 2 water, O	reduction of the nitro group with hydrogen	-127.8
O=[N+]([O-])c1ncc(Br)cn1 + hydrogen chloride, Cl ⇌ O=[N+]([O-])c1ncc(Cl)cn1 + hydrogen bromide, Br	exchange of bromine for chlorine	1.2
O=[N+]([O-])c1ncc(CO)cn1 + chlorine, ClCl ⇌ O=[N+]([O-])c1ncc(CO)c(Cl)n1 + hydrogen chloride, Cl	chlorination of the aromatic ring	-30.3
O=[N+]([O-])c1ncc(CO)cn1 + 3 hydrogen, [H][H] ⇌ Nc1ncc(CO)cn1 + 2 water, O	reduction of the nitro group with hydrogen	-126.3
O=[N+]([O-])c1ncc(Cc2ccccc2)cn1 + methane, C ⇌ toluene, Cc1ccccc1 + Cc1cnc([N+](=O)[O-])nc1	exchange of groups with methane	2.7
O=[N+]([O-])c1ncc(Cc2ccccc2)cn1 + chlorine, ClCl ⇌ O=[N+]([O-])c1ncc(Cc2ccccc2)c(Cl)n1 + hydrogen chloride, Cl	chlorination of the aromatic ring	-30.0
O=[N+]([O-])c1ncc(Cl)cn1 + 3 hydrogen, [H][H] ⇌ Nc1ncc(Cl)cn1 + 2 water, O	reduction of the nitro group with hydrogen	-127.6
O=[N+]([O-])c1ncc(Cl)cn1 + chlorine, ClCl ⇌ O=[N+]([O-])c1ncc(Cl)c(Cl)n1 + hydrogen chloride, Cl	chlorination of the aromatic ring	-28.0
O=[N+]([O-])c1ncc(O)cn1 + 3 hydrogen, [H][H] ⇌ Nc1ncc(O)cn1 + 2 water, O	reduction of the nitro group with hydrogen	-124.0
O=[N+]([O-])c1ncc(O)cn1 + nitric acid, O[N+](=O)[O-] ⇌ O=[N+]([O-])c1ncc(O)c([N+](=O)[O-])n1 + water, O	nitration of the aromatic ring with nitric acid	-27.7
OCc1cnc(-c2ccccc2)nc1 ⇌ O=Cc1cnc(-c2ccccc2)nc1 + hydrogen, [H][H]	loss of hydrogen from the alcohol	15.2
OCc1cnc(-c2ccccc2)nc1 + chlorine, ClCl ⇌ OCc1cnc(-c2ccccc2Cl)nc1 + hydrogen chloride, Cl	chlorination of the aromatic ring	-24.2
OCc1cnc(C(F)(F)F)nc1 + nitric acid, O[N+](=O)[O-] ⇌ O=[N+]([O-])c1nc(C(F)(F)F)ncc1CO + water, O	nitration of the aromatic ring with nitric acid	-25.3
OCc1cnc(C(F)(F)F)nc1 + methane, C ⇌ Cc1ncc(CO)cn1 + fluoroform, FC(F)F	exchange of groups with methane	-1.4